Tautomers, calculated (isolated molecules, 298.15 K, ±0.02 eV)

tautomer A            tautomer B            ΔH (A to B) (eV)  ΔG (A to B) (eV)
CC(=O)CCC(Cl)c1ccco1  CC(O)=CCC(Cl)c1ccco1  0.411             0.451
CC(=O)CCC(Cl)c1ccco1  C=C(O)CCC(Cl)c1ccco1  0.561             0.579
C#CC1CN1CC(=O)O       C#CC1CN1C=C(O)O       0.901             0.877